# Computed geometry (gas phase, Å, at the energy minimum)

22
C8H9N3O2
C -1.8232 0.4963 -0.0556
H 3.0852 -2.0051 1.2486
C 0.8003 0.4369 -0.9216
C -2.6957 -0.1284 1.7530
H 2.3311 0.2259 1.4559
H 0.0255 1.3352 -2.7256
C -0.2204 0.9550 -1.7435
H 1.7333 -2.4554 0.4644
H -3.3323 -0.3737 2.5841
C 0.5329 -0.0669 0.3633
C -1.5377 0.9941 -1.3233
C 1.6133 -0.5757 1.2678
N 2.1201 0.4732 -1.3553
H 1.1686 -0.8525 2.2265
N 2.3553 -1.6749 0.6310
H -3.3398 1.4319 -1.6569
H 2.2259 0.6185 -2.3448
O -2.5037 1.4944 -2.1303
N -3.0338 0.4043 0.6331
H 2.6650 -0.3065 -1.0097
C -0.8011 -0.0094 0.7286
O -1.3689 -0.4171 1.9104

Structure: NCc1c(N)cc(O)c2ncoc12